Bonds broken and formed, calculated (gas phase, 298.15 K, bond dissociation enthalpies in kcal/mol, ±0.6 kcal/mol)

CS(=O)(=O)CC(=O)C=CCC(N)=O + hydrogen sulfide (S) -> NC(=O)CS + C=CC(=O)CS(C)(=O)=O
Broken: C-C in CS(=O)(=O)CC(=O)C=CCC(N)=O 101.4, S-H in hydrogen sulfide (S) 90.9
Formed: C-S in NC(=O)CS 71.5, C-H in C=CC(=O)CS(C)(=O)=O 110.9
ΔH = 192.3 - 182.4 = 9.9 kcal/mol